Relaxed molecules: computed positions (bohr); atoms in the order of the SMILES, hydrogens last

Positions:
C1 2.417 -9.367 1.237
O2 -0.128 -10.029 1.678
C3 -1.830 -8.507 0.280
C4 -1.911 -5.835 1.194
C5 -1.387 -3.830 -0.264
C6 -1.478 -1.238 0.605
C7 -0.942 0.765 -0.871
C8 -1.016 3.357 -0.001
C9 -0.493 5.357 -1.466
C10 -0.550 8.037 -0.581
C11 2.043 9.255 -0.708
O12 1.762 11.828 0.005
H13 2.822 -7.435 1.837
H14 2.885 -9.546 -0.771
H15 3.571 -10.673 2.319
H16 -1.337 -8.547 -1.734
H17 -3.669 -9.403 0.513
H18 -2.414 -5.559 3.162
H19 -0.863 -4.134 -2.225
H20 -2.002 -0.924 2.564
H21 -0.422 0.448 -2.830
H22 -1.544 3.663 1.959
H23 0.032 5.031 -3.425
H24 -1.826 9.155 -1.757
H25 -1.246 8.137 1.355
H26 3.339 8.271 0.565
H27 2.792 9.106 -2.629
H28 3.392 12.612 -0.013

SMILES: COC/C=C/C=C/C=C/CCO

---

Positions:
C1 3.393 -4.336 -2.048
P2 0.725 -3.424 -0.131
C3 0.736 -5.670 2.432
O4 -1.684 -3.382 -1.555
C5 1.672 -0.420 1.269
C6 0.134 0.312 3.615
C7 -2.557 1.111 2.960
C8 -2.538 3.280 1.066
C9 -1.097 2.539 -1.331
C10 -1.012 4.775 -3.115
N11 -2.450 4.540 -5.231
O12 0.214 6.671 -2.669
C13 1.602 1.726 -0.685
H14 5.130 -4.428 -0.950
H15 3.625 -2.988 -3.584
H16 2.998 -6.184 -2.863
H17 0.573 -7.558 1.633
H18 2.462 -5.548 3.550
H19 -0.892 -5.329 3.637
H20 3.639 -0.715 1.844
H21 0.126 -1.224 4.991
H22 1.099 1.904 4.516
H23 -3.585 -0.490 2.157
H24 -3.542 1.683 4.678
H25 -4.466 3.823 0.577
H26 -1.623 4.938 1.893
H27 -2.071 0.952 -2.219
H28 -2.457 5.964 -6.483
H29 -3.348 2.925 -5.638
H30 2.599 1.184 -2.409
H31 2.596 3.365 0.084

SMILES: CP(C)(=O)[C@@H]1CCC[C@@H](C(N)=O)C1

---

Positions:
C1 4.468 -0.052 -1.474
C2 2.246 0.156 -0.285
C3 -0.107 -0.757 -1.375
C4 -2.423 -0.546 -0.370
C5 -3.065 0.716 2.061
F6 -4.599 -0.874 3.489
H7 4.597 -0.903 -3.329
H8 6.195 0.627 -0.626
H9 2.192 1.028 1.563
H10 0.068 -1.688 -3.193
H11 -4.023 -1.315 -1.388
H12 -4.140 2.445 1.735
H13 -1.411 1.161 3.192

SMILES: C=C/C=C\CF